Distorted molecules: computed positions (Å) and forces (eV/Å, ±0.009); atoms in the order of the SMILES, hydrogens last

FC(F)/N=C\C=C/c1ccc(C(F)(F)F)cc1

Energy above the relaxed shape: 0.472 eV

Positions:
F1 -4.061 -1.344 1.878
C2 -4.307 -1.731 0.585
F3 -5.578 -1.595 0.341
N4 -3.518 -1.034 -0.362
C5 -2.228 -1.002 -0.232
C6 -1.420 -1.711 0.857
C7 -0.112 -1.470 1.007
C8 0.692 -0.354 0.446
C9 0.185 0.905 0.267
C10 0.973 1.905 -0.320
C11 2.273 1.624 -0.698
C12 3.190 2.647 -1.237
F13 3.734 2.264 -2.405
F14 4.148 3.000 -0.430
F15 2.472 3.793 -1.541
C16 2.803 0.320 -0.469
C17 2.001 -0.677 0.060
H18 -4.116 -2.802 0.535
H19 -1.701 -0.432 -0.900
H20 -1.895 -2.512 1.360
H21 0.407 -2.153 1.726
H22 -0.819 1.110 0.603
H23 0.593 2.884 -0.463
H24 3.812 0.071 -0.782
H25 2.410 -1.667 0.215

Forces:
F1 -0.177 0.283 -0.290
C2 1.897 -1.515 0.440
F3 -1.679 0.883 -0.263
N4 1.021 0.720 -0.211
C5 -1.947 -2.056 3.340
C6 -0.603 1.440 -2.397
C7 0.535 -0.382 1.361
C8 -0.138 -2.006 0.103
C9 0.072 0.838 -0.272
C10 0.140 -0.589 0.189
C11 0.321 -1.768 0.886
C12 -1.656 1.476 -1.834
F13 0.187 -0.119 0.329
F14 0.831 0.102 0.655
F15 0.686 -0.786 0.373
C16 -0.261 0.377 -0.524
C17 0.386 0.884 0.059
H18 0.291 -0.202 0.086
H19 1.194 1.159 -1.765
H20 -0.266 -0.540 0.501
H21 -0.209 0.728 -0.765
H22 -0.049 0.201 -0.010
H23 -0.332 0.645 -0.073
H24 -0.089 0.210 0.087
H25 -0.155 0.020 -0.006

Nc1ccc([C@H]2C=C(O)C2)cc1

Energy above the relaxed shape: 1.247 eV

Positions:
N1 1.966 -3.612 0.559
C2 1.220 -2.500 0.285
C3 1.564 -1.232 0.808
C4 0.706 -0.127 0.667
C5 -0.463 -0.255 -0.077
C6 -1.312 1.009 -0.374
C7 -1.419 2.054 0.776
C8 -0.987 3.006 -0.014
O9 -0.653 4.251 0.273
C10 -0.574 2.148 -1.192
C11 -0.793 -1.414 -0.712
C12 0.039 -2.581 -0.431
H13 3.006 -3.424 0.726
H14 1.980 -4.333 -0.083
H15 2.452 -1.159 1.425
H16 0.938 0.822 1.005
H17 -2.193 0.706 -0.894
H18 -1.907 1.955 1.757
H19 -0.920 4.546 1.061
H20 -1.142 2.393 -2.081
H21 0.410 2.013 -1.424
H22 -1.690 -1.551 -1.196
H23 -0.199 -3.561 -0.921

Forces:
N1 3.699 0.699 2.085
C2 -0.904 1.762 -0.177
C3 -0.514 0.348 0.466
C4 0.313 -2.795 -1.001
C5 -0.932 2.362 -0.798
C6 2.067 -0.491 1.111
C7 -2.103 -2.631 0.017
C8 1.887 0.053 0.564
O9 2.041 0.349 -5.471
C10 -3.969 0.686 0.768
C11 3.122 -2.777 2.365
C12 -1.361 0.171 -1.816
H13 -2.244 0.013 -0.024
H14 -0.688 -1.545 -1.662
H15 0.077 0.121 -0.130
H16 0.668 1.610 0.985
H17 -0.901 -0.104 -0.030
H18 0.455 0.299 -0.539
H19 -1.750 1.263 4.616
H20 0.074 0.082 -0.410
H21 2.672 -0.314 -0.223
H22 -1.725 -0.138 -1.281
H23 0.018 0.977 0.585

O=C[C@H](F)/C=C\[SiH3]

Energy above the relaxed shape: 0.572 eV

Positions:
O1 -1.570 -1.343 0.448
C2 -0.933 -0.831 1.401
C3 0.376 -0.095 1.367
F4 0.671 0.162 2.593
C5 0.211 1.105 0.531
C6 0.076 1.118 -0.778
Si7 0.241 -0.316 -1.992
H8 -1.251 -1.061 2.466
H9 1.158 -0.722 0.960
H10 0.142 2.010 1.131
H11 0.059 2.136 -1.202
H12 1.104 0.078 -3.111
H13 0.872 -1.401 -1.286
H14 -1.113 -0.555 -2.443

Forces:
O1 2.042 1.945 2.373
C2 -2.300 -3.275 -1.221
C3 -1.153 -1.217 -3.546
F4 1.147 1.306 4.057
C5 0.087 0.965 1.082
C6 0.766 0.718 -1.689
Si7 -0.269 1.081 0.591
H8 0.022 0.464 -0.870
H9 0.065 -0.515 -0.359
H10 0.062 0.073 -0.171
H11 -0.374 -0.544 0.041
H12 0.061 0.106 -0.147
H13 0.161 -0.695 0.201
H14 -0.317 -0.411 -0.343